Geometry and vibrations (calculated, gas phase, Å, at the energy minimum)

**CN(C)CC(=O)N(C)C, C6H14N2O**

23
C6H14N2O
O -1.330 0.690 1.880
N 0.904 -1.036 0.058
C -0.651 0.976 -1.654
C -0.498 -1.024 0.449
H 0.697 -2.706 -1.181
H 1.161 -3.106 0.486
C 1.294 -2.379 -0.331
H -1.429 1.321 -2.337
C -0.999 0.384 0.742
N -1.055 1.260 -0.295
C -1.450 2.629 -0.038
H 2.342 -2.382 -0.624
H -0.606 3.306 -0.188
H 1.672 -1.219 2.034
H -0.488 -0.083 -1.802
C 1.743 -0.567 1.151
H -1.798 2.706 0.986
H -0.676 -1.598 1.368
H -2.248 2.916 -0.723
H 1.444 0.436 1.449
H 2.779 -0.539 0.820
H -1.087 -1.478 -0.350
H 0.279 1.494 -1.899

Frequencies (harmonic, cm-1): 25, 50, 75, 97, 124, 190, 231, 255, 263, 329, 348, 386, 415, 434, 478, 607, 703, 780, 885, 996, 1023, 1068, 1072, 1087, 1123, 1132, 1157, 1179, 1205, 1226, 1304, 1306, 1309, 1382, 1435, 1446, 1456, 1473, 1480, 1483, 1491, 1499, 1504, 1507, 1513, 1517, 1520, 1558, 1715, 2948, 2957, 2987, 3024, 3029, 3069, 3073, 3080, 3085, 3085, 3121, 3133, 3174, 3194
Zero-point energy: 128.4 kcal/mol
Entropy at 298.15 K (vibrations below 60 cm^-1 counted as 60): 437.8 J/(mol K)
Rotational constants (GHz): 2.642, 1.079, 0.921

**CC(=O)/C=C/c1cccc(OC(C)=O)c1, C12H12O3**

27
C12H12O3
H -0.755 -5.243 1.923
H 0.056 -1.289 3.331
H 0.269 -4.248 0.864
C 0.160 0.078 0.895
C -0.352 -3.310 2.697
H 0.186 0.806 2.924
C 0.495 2.388 1.523
C -0.589 -4.243 1.535
H 0.173 -0.302 -1.224
C 0.265 0.444 -0.448
C -0.312 1.860 -3.014
C -0.102 -1.878 2.437
H -0.227 -1.976 0.352
O -1.316 1.266 -2.742
C 0.598 2.751 0.183
C 0.070 2.386 -4.362
H 0.772 3.775 -0.114
C 0.275 1.067 1.880
H 1.046 2.000 -4.646
C -0.071 -1.333 1.211
H 0.583 3.144 2.290
O -0.369 -3.717 3.844
H 0.144 3.471 -4.318
C 0.480 1.771 -0.786
H -0.680 2.093 -5.087
H -1.459 -3.926 0.960
O 0.662 2.164 -2.107

Frequencies (harmonic, cm-1): 19, 31, 54, 71, 80, 99, 124, 129, 152, 233, 258, 276, 284, 343, 420, 450, 476, 529, 537, 565, 592, 607, 631, 683, 697, 779, 807, 836, 852, 890, 913, 929, 969, 992, 1006, 1018, 1020, 1034, 1048, 1071, 1106, 1179, 1190, 1247, 1253, 1284, 1299, 1318, 1345, 1348, 1398, 1410, 1466, 1480, 1480, 1487, 1489, 1530, 1634, 1652, 1681, 1730, 1824, 3047, 3068, 3118, 3143, 3163, 3166, 3185, 3185, 3194, 3207, 3209, 3217
Zero-point energy: 133.3 kcal/mol
Entropy at 298.15 K (vibrations below 60 cm^-1 counted as 60): 520.4 J/(mol K)
Rotational constants (GHz): 1.219, 0.253, 0.215

**CC(=O)/C=C\c1cccc(OC(C)=O)c1, C12H12O3**

27
C12H12O3
H -2.391 -1.211 3.926
C -0.328 2.029 -2.384
H 0.632 0.637 -3.590
H 3.433 -1.969 -0.625
H 1.129 2.267 -0.106
O -0.667 -1.980 1.267
H 0.091 3.523 0.624
H -1.825 -2.802 3.337
O -0.844 0.030 2.282
C -0.759 2.649 -1.098
H 2.750 -0.306 -2.320
C -2.183 -1.817 3.052
H -3.098 -1.947 2.476
C 0.247 -1.466 0.350
C 0.360 0.893 -2.571
C 2.047 -0.630 -1.564
C -0.151 -0.526 -0.586
C -1.172 -1.120 2.195
H -0.642 2.595 -3.252
C 1.528 -1.989 0.358
H 1.800 -2.725 1.100
C 2.431 -1.564 -0.612
C 0.108 2.552 0.133
C 0.759 -0.086 -1.547
H -1.166 -0.154 -0.582
H -0.300 1.818 0.826
O -1.789 3.298 -1.088

Frequencies (harmonic, cm-1): 21, 38, 50, 64, 84, 102, 112, 150, 178, 222, 274, 294, 330, 380, 430, 450, 489, 518, 538, 541, 597, 628, 675, 698, 721, 745, 773, 790, 831, 894, 918, 937, 969, 992, 997, 1018, 1028, 1036, 1052, 1071, 1101, 1154, 1179, 1201, 1252, 1260, 1279, 1309, 1340, 1403, 1410, 1422, 1470, 1480, 1482, 1488, 1488, 1521, 1632, 1650, 1674, 1728, 1818, 3054, 3067, 3138, 3144, 3147, 3150, 3178, 3184, 3185, 3199, 3201, 3215
Zero-point energy: 133.3 kcal/mol
Entropy at 298.15 K (vibrations below 60 cm^-1 counted as 60): 514.2 J/(mol K)
Rotational constants (GHz): 0.764, 0.482, 0.329

**C[Si](C)(C)/C(=C\B(O)O)C1CC1, C8H17BO2Si**

29
C8H17BO2Si
H -1.794 -1.704 -1.400
C -1.872 -0.319 0.328
B 0.593 2.254 -1.424
C 1.878 -1.414 -0.673
C 0.370 -1.766 1.923
H -0.289 -2.512 1.478
H 2.467 2.389 -1.860
C -0.597 1.438 -0.844
C -2.355 -1.484 -0.503
H -2.019 -0.451 1.393
H -0.160 -1.301 2.756
H -1.586 1.808 -1.124
H -4.065 -0.175 0.050
H 2.729 -1.953 -0.251
O 0.407 3.507 -1.951
H 1.235 -2.289 2.337
C 2.044 0.708 1.583
Si 0.956 -0.503 0.669
H 1.483 1.192 2.384
H -3.103 0.410 -1.378
H 2.243 -0.727 -1.433
H 2.440 1.477 0.925
H 1.226 -2.147 -1.153
H -0.497 3.812 -1.881
H 2.884 0.181 2.040
H -2.768 -2.342 0.006
C -0.585 0.346 -0.048
O 1.861 1.756 -1.467
C -3.126 -0.192 -0.482

Frequencies (harmonic, cm-1): 19, 60, 65, 112, 120, 132, 145, 154, 161, 176, 203, 214, 218, 236, 255, 293, 380, 409, 515, 523, 558, 571, 596, 649, 675, 683, 695, 708, 765, 778, 790, 820, 845, 855, 866, 870, 886, 898, 950, 1018, 1034, 1040, 1048, 1081, 1131, 1138, 1203, 1230, 1280, 1282, 1290, 1294, 1378, 1399, 1423, 1456, 1463, 1465, 1468, 1471, 1476, 1484, 1511, 1628, 3025, 3028, 3030, 3061, 3101, 3102, 3104, 3116, 3138, 3142, 3147, 3149, 3153, 3227, 3242, 3846, 3893
Zero-point energy: 151.6 kcal/mol
Entropy at 298.15 K (vibrations below 60 cm^-1 counted as 60): 527.1 J/(mol K)
Rotational constants (GHz): 0.863, 0.673, 0.449